Enthalpies of isomers (computed, gas phase, 298.15 K)

**C13H14N4S (±1.2 kJ/mol)**

isomer                              enthalpy above the lowest of these (kJ/mol)
C(=N\c1cnc2ccncc2n1)/[C@@H]1CCCCS1  0
C(=N/c1cnc2ccncc2n1)/[C@@H]1CCCCS1  10

**C12H11NO4 (±1.1 kJ/mol)**

isomer                                        enthalpy above the lowest of these (kJ/mol)
O=C1NC(=O)[C@@H](Oc2ccccc2)[C@@H]1[C@@H]1CO1  0
O=C1NC(=O)[C@@H](Oc2ccccc2)[C@@H]1[C@H]1CO1   5
O=C1NC(=O)[C@@H](Oc2ccccc2)[C@H]1[C@@H]1CO1   10
O=C1NC(=O)[C@@H](Oc2ccccc2)[C@H]1[C@H]1CO1    12

**C9H16N6O4 (±1.2 kJ/mol)**

isomer                                      enthalpy above the lowest of these (kJ/mol)
CCO[C@@H]1COO[C@@]1(C(=O)Nc1nn[nH]n1)N(C)C  0
CCO[C@@H]1COO[C@]1(C(=O)Nc1nn[nH]n1)N(C)C   7

**C7H9F3O2 (±2 kJ/mol)**

isomer                         enthalpy above the lowest of these (kJ/mol)
CC(=O)CC/C(O)=C\C(F)(F)F       0
CCCOC(=O)/C=C/C(F)(F)F         3
CC(=O)C/C=C(/C)OC(F)(F)F       23
CC(=O)C/C(C)=C\OC(F)(F)F       26
CCC(=O)/C=C\[C@@H](O)C(F)(F)F  36
O=C(/C=C/C(F)(F)F)CCCO         52
C=C(C)/C=C(\O)COC(F)(F)F       72
COCCC(=O)/C=C/C(F)(F)F         96

**C4H11BO2 (±1.4 kJ/mol)**

isomer            enthalpy above the lowest of these (kJ/mol)
CC[C@@H](C)B(O)O  0
COBCCCO           258
COCBCOC           488

**C10H17N (±0.9 kJ/mol)**

isomer              enthalpy above the lowest of these (kJ/mol)
C=CC/C=C/N(C)CCC=C  0
C=CC/C=C\N(C)CCC=C  18